Relaxed molecules, computed positions (Å). Atoms in the order of the SMILES, hydrogens last

N#CC[C@@H](N)C(=O)NC[C@H]1CO1

atom,x (Å),y (Å),z (Å)
N1,-0.006,-4.911,0.579
C2,-0.180,-3.949,-0.037
C3,-0.358,-2.688,-0.753
C4,0.036,-1.507,0.145
N5,1.402,-1.526,0.639
C6,-0.282,-0.210,-0.602
O7,-1.257,-0.131,-1.335
N8,0.572,0.803,-0.361
C9,0.350,2.127,-0.882
C10,-0.232,3.067,0.142
C11,-1.044,2.603,1.259
O12,0.327,2.978,1.452
H13,0.263,-2.699,-1.650
H14,-1.393,-2.580,-1.072
H15,-0.623,-1.513,1.017
H16,1.515,-2.249,1.337
H17,2.053,-1.731,-0.108
H18,1.281,0.641,0.337
H19,1.296,2.536,-1.238
H20,-0.331,2.041,-1.728
H21,-0.378,4.083,-0.209
H22,-1.245,1.545,1.363
H23,-1.765,3.274,1.707

C4 [C@@H]: H15, N5, C6 clockwise seen from C3

C(=C/C1CC1)/C=C/Cc1ccccc1

atom,x (Å),y (Å),z (Å)
C1,-0.511,2.578,0.535
C2,0.492,2.746,1.413
C3,1.387,1.666,1.904
C4,2.878,1.835,1.806
C5,2.180,0.822,0.943
C6,-0.878,1.308,-0.068
C7,-1.897,1.168,-0.927
C8,-2.310,-0.125,-1.576
C9,-1.423,-1.288,-1.230
C10,-1.662,-2.050,-0.088
C11,-0.808,-3.087,0.269
C12,0.303,-3.376,-0.517
C13,0.551,-2.623,-1.660
C14,-0.308,-1.586,-2.011
H15,-1.102,3.442,0.251
H16,0.660,3.739,1.817
H17,1.042,1.154,2.796
H18,3.486,1.479,2.623
H19,3.238,2.732,1.323
H20,2.309,-0.225,1.170
H21,2.076,1.052,-0.107
H22,-0.293,0.441,0.207
H23,-2.486,2.041,-1.192
H24,-3.342,-0.350,-1.290
H25,-2.324,0.016,-2.660
H26,-2.521,-1.822,0.532
H27,-1.008,-3.669,1.157
H28,0.968,-4.183,-0.242
H29,1.410,-2.842,-2.278
H30,-0.108,-0.998,-2.897

C1=C2 Z: C6 and C3 on the same side
C6=C7 E: C1 and C8 on opposite sides